Conformers of FCBCC1CCC1, calculated (isolated molecules, atoms numbered as in the SMILES, hydrogens last, machine-learned potential, ±0.4 kJ/mol)

conformer  shape                                                   energy above the lowest (kJ/mol)
1          F1-C2-B3-C4 1°; C2-B3-C4-C5 -165°; B3-C4-C5-C6 71°      0.0
2          F1-C2-B3-C4 5°; C2-B3-C4-C5 94°; B3-C4-C5-C6 -68°       1.2
3          F1-C2-B3-C4 -177°; C2-B3-C4-C5 -8°; B3-C4-C5-C6 -71°    3.9
4          F1-C2-B3-C4 -180°; C2-B3-C4-C5 -125°; B3-C4-C5-C6 174°  5.1